## Calculated reaction enthalpies from bond strengths (isolated molecules, 298.15 K, bond dissociation enthalpies in kJ/mol, from a machine-learned potential, ±1.9 kJ/mol)

CC(=S)C(C)(C)C + water (O) -> CC(O)=S + isobutane (CC(C)C); broken C-C in CC(=S)C(C)(C)C 333.0, O-H in water (O) 496.4; formed C-O in CC(O)=S 437.4, C-H in isobutane (CC(C)C) 404.9; ΔH 829.4 - 842.3 = -12.9 kJ/mol

CC(=S)C(C)C + hydrogen bromide (Br) -> bromomethane (CBr) + CC(C)C=S; broken C-C in CC(=S)C(C)C 351.7, Br-H in hydrogen bromide (Br) 364.7; formed C-Br in bromomethane (CBr) 293.5, C-H in CC(C)C=S 382.8; ΔH 716.4 - 676.3 = 40.1 kJ/mol